Conformers (calculated, gas phase, atoms numbered as in the SMILES, hydrogens last, ±0.1 kcal/mol)

S/C=C\[C@H]1C[C@H]1[C@H]1CO1

conformer: shape | energy above the lowest (kcal/mol)
1: H10-S1-C2-C3 -160°; C2-C3-C4-C5 156°; C5-C6-C7-C8 -55° | 0.00
2: H10-S1-C2-C3 161°; C2-C3-C4-C5 144°; C5-C6-C7-C8 -55° | 0.10
3: H10-S1-C2-C3 4°; C2-C3-C4-C5 -155°; C5-C6-C7-C8 -57° | 0.90
4: H10-S1-C2-C3 6°; C2-C3-C4-C5 -152°; C5-C6-C7-C8 -174° | 1.31
5: H10-S1-C2-C3 -175°; C2-C3-C4-C5 -154°; C5-C6-C7-C8 -175° | 1.59

CN[C@H]1C[C@H](CC2(B(O)O)CCOCC2)[C@H]1N(C)c1nc[nH]n1

1: C1-N2-C3-C4 73°; C4-C5-C6-C7 177°; C5-C6-C7-B8 62°; C6-C7-B8-O9 -128°; C7-B8-O9-H34 176°; C6 on C7 equatorial; B8 on C7 axial; hydrogen bond N2-H···N20 2.24 Å | 0.00
2: C1-N2-C3-C4 176°; C4-C5-C6-C7 81°; C5-C6-C7-B8 58°; C6-C7-B8-O9 -109°; C7-B8-O9-H34 176°; C6 on C7 equatorial; B8 on C7 axial | 2.42
3: C1-N2-C3-C4 75°; C4-C5-C6-C7 179°; C5-C6-C7-B8 -56°; C6-C7-B8-O9 -70°; C7-B8-O9-H34 -3°; C6 on C7 equatorial; B8 on C7 axial | 2.62
4: C1-N2-C3-C4 -49°; C4-C5-C6-C7 84°; C5-C6-C7-B8 -53°; C6-C7-B8-O9 -76°; C7-B8-O9-H34 177°; C6 on C7 equatorial; B8 on C7 axial | 3.40
5: C1-N2-C3-C4 67°; C4-C5-C6-C7 88°; C5-C6-C7-B8 -171°; C6-C7-B8-O9 89°; C7-B8-O9-H34 -175°; C6 on C7 equatorial; B8 on C7 axial | 6.24

CN[C@H]1C[C@H](CC2(B(O)O)CCOCC2)[C@@H]1N(C)c1nc[nH]n1

1: C1-N2-C3-C4 67°; C4-C5-C6-C7 91°; C5-C6-C7-B8 59°; C6-C7-B8-O9 21°; C7-B8-O9-H34 -11°; C6 on C7 equatorial; B8 on C7 axial; hydrogen bond O9-H···N20 1.86 Å | 0.00
2: C1-N2-C3-C4 -175°; C4-C5-C6-C7 94°; C5-C6-C7-B8 -170°; C6-C7-B8-O9 89°; C7-B8-O9-H34 -175°; C6 on C7 equatorial; B8 on C7 axial | 9.01
3: C1-N2-C3-C4 -172°; C4-C5-C6-C7 93°; C5-C6-C7-B8 -170°; C6-C7-B8-O9 91°; C7-B8-O9-H34 -175°; C6 on C7 equatorial; B8 on C7 axial | 9.78
4: C1-N2-C3-C4 -170°; C4-C5-C6-C7 166°; C5-C6-C7-B8 172°; C6-C7-B8-O9 85°; C7-B8-O9-H34 -175°; C6 on C7 equatorial; B8 on C7 axial | 11.76
5: C1-N2-C3-C4 73°; C4-C5-C6-C7 87°; C5-C6-C7-B8 -174°; C6-C7-B8-O9 88°; C7-B8-O9-H34 -176°; C6 on C7 equatorial; B8 on C7 axial | 12.90

CN[C@H]1C[C@@H](CC2(B(O)O)CCOCC2)[C@@H]1N(C)c1nc[nH]n1

1: C1-N2-C3-C4 66°; C4-C5-C6-C7 -81°; C5-C6-C7-B8 -61°; C6-C7-B8-O9 -20°; C7-B8-O9-H34 11°; C6 on C7 equatorial; B8 on C7 axial; hydrogen bond O9-H···N20 1.84 Å | 0.00
2: C1-N2-C3-C4 69°; C4-C5-C6-C7 178°; C5-C6-C7-B8 -85°; C6-C7-B8-O9 -99°; C7-B8-O9-H34 177°; C6 on C7 equatorial; B8 on C7 axial | 1.04
3: C1-N2-C3-C4 65°; C4-C5-C6-C7 -87°; C5-C6-C7-B8 -66°; C6-C7-B8-O9 -79°; C7-B8-O9-H34 175°; C6 on C7 equatorial; B8 on C7 axial | 6.84
4: C1-N2-C3-C4 176°; C4-C5-C6-C7 179°; C5-C6-C7-B8 48°; C6-C7-B8-O9 68°; C7-B8-O9-H34 -177°; C6 on C7 equatorial; B8 on C7 axial | 7.39
5: C1-N2-C3-C4 66°; C4-C5-C6-C7 -80°; C5-C6-C7-B8 57°; C6-C7-B8-O9 73°; C7-B8-O9-H34 -177°; C6 on C7 equatorial; B8 on C7 axial | 7.57

COc1ccc(C(=O)CO)cc1

1: C1-O2-C3-C4 0°; C5-C6-C7-O8 0°; C6-C7-C9-O10 -180°; C7-C9-O10-H20 0°; hydrogen bond O10-H···O8 1.98 Å | 0.00
2: C1-O2-C3-C4 -180°; C5-C6-C7-O8 0°; C6-C7-C9-O10 180°; C7-C9-O10-H20 0°; hydrogen bond O10-H···O8 1.97 Å | 0.02
3: C1-O2-C3-C4 179°; C5-C6-C7-O8 0°; C6-C7-C9-O10 60°; C7-C9-O10-H20 66° | 4.73

CC[C@H](CCF)N=O

1: C1-C2-C3-C4 -177°; C2-C3-C4-C5 172°; C3-C4-C5-F6 -64°; C2-C3-N7-O8 -117° | 0.00
2: C1-C2-C3-C4 55°; C2-C3-C4-C5 57°; C3-C4-C5-F6 56°; C2-C3-N7-O8 123° | 0.74
3: C1-C2-C3-C4 -67°; C2-C3-C4-C5 179°; C3-C4-C5-F6 -178°; C2-C3-N7-O8 -106° | 1.13
4: C1-C2-C3-C4 -176°; C2-C3-C4-C5 169°; C3-C4-C5-F6 63°; C2-C3-N7-O8 -110° | 1.20
5: C1-C2-C3-C4 -64°; C2-C3-C4-C5 -53°; C3-C4-C5-F6 77°; C2-C3-N7-O8 -96° | 1.33